Electron affinities of radicals, computed (gas phase, 298.15 K, ±0.5 kcal/mol):

radical,anion,electron affinity (kcal/mol)
[O]C(=O)N1CCC(Br)CC1=O,O=C([O-])N1CCC(Br)CC1=O,87.8